**Conformers (computed, gas phase, atoms numbered as in the SMILES, hydrogens last, from a machine-learned potential, ±0.1 kcal/mol)**

O=C(O)[C@@H]1CCN(CO)C(=O)C1

conformer: shape | ΔE (kcal/mol)
1: O1-C2-O3-H13 -1°; O1-C2-C4-C5 101°; C6-N7-C8-O9 90°; N7-C8-O9-H21 70°; hydrogen bond O9-H···O11 2.27 Å | 0.00
2: O1-C2-O3-H13 0°; O1-C2-C4-C5 6°; C6-N7-C8-O9 -103°; N7-C8-O9-H21 -68°; hydrogen bond O9-H···O11 2.24 Å | 0.51
3: O1-C2-O3-H13 0°; O1-C2-C4-C5 111°; C6-N7-C8-O9 110°; N7-C8-O9-H21 68°; hydrogen bond O9-H···O11 2.23 Å | 0.69
4: O1-C2-O3-H13 0°; O1-C2-C4-C5 -11°; C6-N7-C8-O9 -96°; N7-C8-O9-H21 -69°; hydrogen bond O9-H···O11 2.22 Å | 0.78

COC[C@@H](N)C(=O)NCC(=O)O

1: C1-O2-C3-C4 -176°; O2-C3-C4-N5 -54°; C3-C4-N5-H19 30°; C3-C4-C6-O7 47°; C4-C6-N8-C9 176°; hydrogen bond N8-H···N5 2.13 Å; hydrogen bond O12-H···O7 1.74 Å | 0.00
2: C1-O2-C3-C4 -175°; O2-C3-C4-N5 -54°; C3-C4-N5-H19 36°; C3-C4-C6-O7 45°; C4-C6-N8-C9 -179° | 1.06
3: C1-O2-C3-C4 -178°; O2-C3-C4-N5 61°; C3-C4-N5-H19 -43°; C3-C4-C6-O7 72°; C4-C6-N8-C9 177° | 1.09
4: C1-O2-C3-C4 179°; O2-C3-C4-N5 57°; C3-C4-N5-H19 53°; C3-C4-C6-O7 26°; C4-C6-N8-C9 168°; hydrogen bond N8-H···N5 2.15 Å | 1.34
5: C1-O2-C3-C4 -179°; O2-C3-C4-N5 61°; C3-C4-N5-H19 -42°; C3-C4-C6-O7 77°; C4-C6-N8-C9 -176°; hydrogen bond N8-H···N5 2.15 Å | 2.62

NC(=O)COC(=O)[C@@H](O)Cc1ccccc1

1: H17-N1-C2-O3 -4°; N1-C2-C4-O5 -13°; C2-C4-O5-C6 -81°; C4-O5-C6-O7 4°; O5-C6-C8-O9 -172°; hydrogen bond O9-H···O7 2.07 Å | 0.00
2: H17-N1-C2-O3 -174°; N1-C2-C4-O5 5°; C2-C4-O5-C6 -166°; C4-O5-C6-O7 -2°; O5-C6-C8-O9 164°; hydrogen bond O9-H···O7 2.08 Å | 0.31
3: H17-N1-C2-O3 8°; N1-C2-C4-O5 -9°; C2-C4-O5-C6 119°; C4-O5-C6-O7 1°; O5-C6-C8-O9 -6° | 1.10
4: H17-N1-C2-O3 0°; N1-C2-C4-O5 9°; C2-C4-O5-C6 89°; C4-O5-C6-O7 -5°; O5-C6-C8-O9 174°; hydrogen bond O9-H···O7 2.07 Å | 2.09
5: H17-N1-C2-O3 -177°; N1-C2-C4-O5 5°; C2-C4-O5-C6 96°; C4-O5-C6-O7 -7°; O5-C6-C8-O9 145°; hydrogen bond O9-H···O7 2.26 Å | 2.98

CS(=O)(=O)c1c[nH]c(Br)n1

conformer: shape; ΔE (kcal/mol)
1: C1-S2-C5-C6 124°; 0.00
2: C1-S2-C5-C6 180°; 2.24

C[C@@H]1CCN[C@@H]2[C@@H]1C[C@H]2S(C)(=O)=O

conformer: shape | ΔE (kcal/mol)
1: C8-C9-S10-C11 -77°; C1 on C2 axial; C9 on C6 equatorial; C8 on C7 equatorial | 0.00
2: C8-C9-S10-C11 172°; C1 on C2 axial; C9 on C6 equatorial; C8 on C7 equatorial | 0.60
3: C8-C9-S10-C11 41°; C1 on C2 axial; C9 on C6 equatorial; C8 on C7 equatorial | 1.63
4: C8-C9-S10-C11 174° | 2.11
5: C8-C9-S10-C11 -64°; C1 on C2 axial; C9 on C6 equatorial; C8 on C7 equatorial | 2.60

C[C@@H]1CCN[C@@H]2[C@H]1C[C@@H]2S(C)(=O)=O

1: C8-C9-S10-C11 -160°; hydrogen bond N5-H···O12 2.11 Å | 0.00
2: C8-C9-S10-C11 -169°; hydrogen bond N5-H···O12 2.13 Å | 0.43
3: C8-C9-S10-C11 -32° | 1.35
4: C8-C9-S10-C11 101°; C1 on C2 axial; C9 on C6 axial; C8 on C7 axial | 1.58